Enthalpies of isomers (computed, gas phase, 298.15 K, ±1 kJ/mol)

**C6H6OS**

{"isomer": "C#CC=C=C[S@](C)=O", "delta_h_relative_to_the_lowest_isomer_listed_kj_per_mol": 347.8}
{"isomer": "CC#CCC(=S)C=O", "delta_h_relative_to_the_lowest_isomer_listed_kj_per_mol": 180.0}
{"isomer": "S/C=C/c1ccco1", "delta_h_relative_to_the_lowest_isomer_listed_kj_per_mol": 41.5}
{"isomer": "O/C=C\\c1cccs1", "delta_h_relative_to_the_lowest_isomer_listed_kj_per_mol": 0.0}

**C8H8N6OS**

{"isomer": "C=C(/C=N\\c1cnns1)c1cn[nH]c1NO", "delta_h_relative_to_the_lowest_isomer_listed_kj_per_mol": 27.9}
{"isomer": "C=C(/C=N/c1cnns1)c1cn[nH]c1NO", "delta_h_relative_to_the_lowest_isomer_listed_kj_per_mol": 0.0}

**C10H18O3**

{"isomer": "COC[C@H]1C(=O)OC[C@H]1C(C)(C)C", "delta_h_relative_to_the_lowest_isomer_listed_kj_per_mol": 14.9}
{"isomer": "COC[C@H]1C(=O)OC[C@@H]1C(C)(C)C", "delta_h_relative_to_the_lowest_isomer_listed_kj_per_mol": 0.0}

**C9H18O2S**

{"isomer": "CC(C)(C)C/C=C\\CS(C)(=O)=O", "delta_h_relative_to_the_lowest_isomer_listed_kj_per_mol": 4.1}
{"isomer": "CC(C)(C)C/C=C/CS(C)(=O)=O", "delta_h_relative_to_the_lowest_isomer_listed_kj_per_mol": 0.0}

**C8H13N5O3**

{"isomer": "CN(C/C=N/O)[C@H]1CC[C@@](C#N)([N+](=O)[O-])N1", "delta_h_relative_to_the_lowest_isomer_listed_kj_per_mol": 8.4}
{"isomer": "CN(C/C=N\\O)[C@H]1CC[C@@](C#N)([N+](=O)[O-])N1", "delta_h_relative_to_the_lowest_isomer_listed_kj_per_mol": 6.2}
{"isomer": "CN(C/C=N\\O)[C@H]1CC[C@](C#N)([N+](=O)[O-])N1", "delta_h_relative_to_the_lowest_isomer_listed_kj_per_mol": 1.6}
{"isomer": "CN(C/C=N/O)[C@H]1CC[C@](C#N)([N+](=O)[O-])N1", "delta_h_relative_to_the_lowest_isomer_listed_kj_per_mol": 0.0}

**C8H10BrN**

{"isomer": "N#CC[C@H]1C=CCC[C@H]1Br", "delta_h_relative_to_the_lowest_isomer_listed_kj_per_mol": 2.8}
{"isomer": "N#CC[C@H]1C=CCC[C@@H]1Br", "delta_h_relative_to_the_lowest_isomer_listed_kj_per_mol": 0.0}